Computed geometry and vibrations of CC(=O)Nc1cc(NS(=O)(=O)c2cccnc2S(C)(=O)=O)ccn1, C13H14N4O5S2 (isolated molecules, Å, at the energy minimum):

Vibrational wavenumbers, cm⁻¹: 19, 31, 42, 55, 61, 75, 83, 87, 108, 121, 137, 186, 201, 219, 242, 250, 257, 264, 281, 300, 312, 350, 354, 359, 378, 416, 436, 473, 488, 509, 533, 547, 550, 564, 570, 589, 608, 648, 659, 688, 695, 748, 760, 766, 782, 802, 823, 838, 856, 916, 931, 979, 984, 986, 991, 994, 999, 1012, 1016, 1042, 1060, 1064, 1082, 1124, 1148, 1160, 1189, 1199, 1215, 1249, 1254, 1282, 1284, 1305, 1330, 1361, 1372, 1400, 1409, 1430, 1449, 1452, 1468, 1472, 1476, 1491, 1502, 1507, 1560, 1603, 1613, 1636, 1652, 1749, 3058, 3061, 3137, 3161, 3162, 3185, 3190, 3205, 3212, 3224, 3235, 3245, 3436, 3625
Zero-point energy: 734 kJ/mol
Entropy at 298.15 K (vibrations below 60 cm^-1 counted as 60): 652.5 J/(mol K)
Rotational constants (GHz): 0.274, 0.207, 0.160

38
C13H14N4O5S2
C -2.625 -1.298 -0.495
C -1.019 -2.794 -1.416
H -0.596 -3.781 -1.544
C -2.008 -0.257 -1.182
H -2.590 -3.411 -0.089
C -0.883 -0.574 -1.958
H -2.918 1.777 2.183
C 4.205 -0.750 1.900
O 0.217 1.820 -2.214
O 2.667 -0.031 0.222
C 0.236 1.191 1.086
H 4.941 0.051 1.867
O -3.851 1.178 -0.122
C -1.310 0.872 3.301
H 2.249 0.578 -3.585
H -1.889 0.741 4.205
C -2.127 -2.587 -0.611
N -0.409 -1.808 -2.075
C 2.889 -0.204 1.407
S -2.723 1.367 -0.971
H 4.530 -1.535 1.222
H 2.210 -0.184 3.338
C 0.693 0.597 2.258
C -1.086 1.617 1.059
C -1.889 1.455 2.184
H 2.049 -0.263 -2.018
C 1.661 -0.149 -3.028
H 1.600 -1.094 -3.554
S 0.068 0.594 -2.956
H 4.154 -1.136 2.915
H -0.850 2.442 -0.792
N 1.996 0.102 2.397
O -0.511 0.621 -4.261
H -3.488 -1.076 0.115
O -2.834 1.988 -2.240
N -0.047 0.442 3.355
N -1.588 2.206 -0.130
H 0.878 1.294 0.227